## Calculated enthalpies of homolysis of C=CC(C=O)CC (gas phase, 298.15 K, from a machine-learned potential, ±0.4 kcal/mol)

bond	radicals formed	enthalpy of homolysis (kcal/mol)
C-C	[CH]=C + CC[CH]C=O	90.1
C-C	C=C[CH]CC + [CH]=O	68.4
C-C	C=C[CH]C=O + [CH2]C	68.6
C-C	[CH2]C(C=C)C=O + [CH3]	90.1
C-H	[CH]=CC(C=O)CC + [H]	111.4
C-H	C=[C]C(C=O)CC + [H]	108.3
C-H	C=C[C](C=O)CC + [H]	78.2
C-H	C=CC([C]=O)CC + [H]	89.2
C-H	C=CC([CH]C)C=O + [H]	99.2
C-H	[CH2]CC(C=C)C=O + [H]	101.3